Computed vibrations (gas phase, harmonic)

C=C(/C=C\c1ccc([N+](=O)[O-])cc1)CF, C11H10FNO2:

Frequencies (harmonic, cm-1): 27, 32, 52, 69, 94, 122, 146, 219, 245, 288, 321, 372, 389, 419, 462, 478, 529, 594, 622, 636, 684, 710, 758, 765, 788, 794, 854, 868, 874, 924, 950, 986, 988, 992, 1005, 1031, 1035, 1049, 1122, 1133, 1195, 1201, 1248, 1258, 1302, 1328, 1342, 1385, 1400, 1429, 1445, 1462, 1513, 1534, 1580, 1644, 1649, 1686, 1692, 3056, 3121, 3140, 3148, 3163, 3187, 3204, 3234, 3235, 3242
Zero-point energy: 499.1 kJ/mol
Entropy at 298.15 K (vibrations below 60 cm^-1 counted as 60): 491.5 J/(mol K)
Rotational constants (GHz): 1.319, 0.287, 0.259

NCc1cccc(OCc2ccccc2)c1, C14H15NO:

Frequencies (harmonic, cm-1): 20, 30, 38, 47, 125, 164, 171, 225, 262, 280, 331, 342, 381, 408, 461, 464, 502, 534, 546, 626, 637, 646, 707, 711, 733, 749, 802, 818, 863, 868, 876, 899, 907, 923, 966, 988, 991, 1008, 1014, 1018, 1044, 1050, 1080, 1092, 1103, 1109, 1157, 1173, 1179, 1196, 1198, 1230, 1279, 1298, 1319, 1333, 1353, 1360, 1371, 1391, 1406, 1479, 1488, 1498, 1508, 1529, 1534, 1635, 1644, 1650, 1656, 1668, 3028, 3052, 3097, 3100, 3165, 3174, 3183, 3192, 3192, 3198, 3200, 3208, 3209, 3485, 3567
Zero-point energy: 682.7 kJ/mol
Entropy at 298.15 K (vibrations below 60 cm^-1 counted as 60): 494.7 J/(mol K)
Rotational constants (GHz): 0.774, 0.387, 0.307

C[C@H]1CCCN[C@H]2OCNC[C@H]12, C9H18N2O:

Frequencies (harmonic, cm-1): 67, 110, 153, 197, 220, 247, 281, 313, 335, 362, 379, 409, 461, 482, 504, 530, 581, 644, 758, 800, 822, 870, 887, 905, 937, 962, 984, 1000, 1024, 1041, 1054, 1068, 1099, 1113, 1149, 1151, 1169, 1188, 1196, 1205, 1232, 1256, 1277, 1282, 1312, 1322, 1334, 1351, 1366, 1373, 1384, 1385, 1392, 1404, 1412, 1417, 1428, 1482, 1489, 1491, 1503, 1506, 1508, 1510, 1512, 1521, 2881, 2961, 2982, 3007, 3014, 3027, 3029, 3032, 3034, 3063, 3078, 3084, 3104, 3108, 3125, 3136, 3522, 3540
Zero-point energy: 722.7 kJ/mol
Entropy at 298.15 K (vibrations below 60 cm^-1 counted as 60): 424.4 J/(mol K)
Rotational constants (GHz): 1.312, 0.847, 0.561